Enthalpies of isomers, computed (isolated molecules, 298.15 K):

**C16H12OS (±0.3 kcal/mol)**

isomer: ΔH relative to the lowest isomer listed (kcal/mol)
C(=C\c1cccs1)/c1cccc(-c2ccco2)c1: 0.0
C(=C/c1cccs1)/c1cccc(-c2ccco2)c1: 3.5

**C8H7ClF3NOS (±0.7 kcal/mol)**

FC(F)(F)O[C@@H]1Cc2scnc2[C@@H](Cl)C1: 0.0
CSc1cc(CCl)cnc1OC(F)(F)F: 10.5

**C18H27FO4S (±0.3 kcal/mol)**

CO[C@@H]1C[C@@H](SC)CC[C@H](CCO)[C@@H](Oc2cccc(O)c2F)C1: 0.0
CO[C@@H]1C[C@@H](SC)CC[C@@H](CCO)[C@@H](Oc2cccc(O)c2F)C1: 0.5
CO[C@@H]1C[C@@H](SC)CC[C@@H](CCO)[C@H](Oc2cccc(O)c2F)C1: 1.2
CO[C@@H]1C[C@@H](SC)CC[C@H](CCO)[C@H](Oc2cccc(O)c2F)C1: 2.2

**C8H9NO2 (±0.2 kcal/mol)**

CC#C/C=C\C=N\OC(C)=O: 0.0
CC#C/C=C/C=N/OC(C)=O: 0.2
CC#C/C=C\C=N/OC(C)=O: 0.7
CC#C/C=C/C=N\OC(C)=O: 0.8

**C15H27N3O3S2 (±0.3 kcal/mol)**

CS(=O)(=O)[C@@H]1CCCC[C@@H]1NC(=O)N[C@]1(N)[C@@H](S)[C@@H]2CCC[C@@H]21: 0.0
CS(=O)(=O)[C@@H]1CCCC[C@H]1NC(=O)N[C@@]1(N)[C@@H]2CCC[C@@H]2[C@@H]1S: 0.8
CS(=O)(=O)[C@@H]1CCCC[C@@H]1NC(=O)N[C@]1(N)[C@@H]2CCC[C@H]2[C@@H]1S: 18.0
CS(=O)(=O)[C@@H]1CCCC[C@@H]1NC(=O)N[C@]1(N)[C@H](S)[C@H]2CCC[C@@H]21: 18.1

**C11H15NO (±0.2 kcal/mol)**

COCc1cccc(/C=C/CN)c1: 0.0
COCc1cccc(/C=C\CN)c1: 2.1